# Isomers of C8H14OSi (calculated, isolated molecules, 298.15 K, ±0.8 kJ/mol)

isomer                    ΔH relative to the lowest isomer listed (kJ/mol)
C=C/C=C(/C=O)[Si](C)(C)C  0.0
C=C/C=C(\C=O)[Si](C)(C)C  3.6